# Calculated reaction enthalpies from bond strengths (gas phase, 298.15 K, bond dissociation enthalpies in kJ/mol, ±2 kJ/mol)

Cc1ccc(CC(=O)ON=CCCO)cc1 + hydrogen chloride, Cl -> O=C(Cc1ccc(Cl)cc1)ON=CCCO + methane, C
Broken: C-C in Cc1ccc(CC(=O)ON=CCCO)cc1 433.8, Cl-H in hydrogen chloride, Cl 431.1
Formed: C-Cl in O=C(Cc1ccc(Cl)cc1)ON=CCCO 406.0, C-H in methane, C 438.0
ΔH = 864.9 - 844.0 = 20.9 kJ/mol

CN=CP(C)C + water, O -> methanol, CO + CN=CPC
Broken: C-P in CN=CP(C)C 297.9, O-H in water, O 496.4
Formed: C-O in methanol, CO 384.1, P-H in CN=CPC 325.7
ΔH = 794.3 - 709.8 = 84.5 kJ/mol